Electron affinities of radicals (calculated, gas phase, 298.15 K, from a machine-learned potential, ±0.6 kcal/mol):

| radical | anion | electron affinity (kcal/mol) |
| --- | --- | --- |
| N#C[CH]CC(N=O)c1ccncc1 | N#C[CH-]CC(N=O)c1ccncc1 | 53.6 |